Bonds broken and formed, computed (gas phase, 298.15 K, bond dissociation enthalpies in kcal/mol, machine-learned potential, ±0.5 kcal/mol)

C=CCC(C)(O)C#N + Br → CC(O)(Br)C#N + C=CC
Broken: C-C in C=CCC(C)(O)C#N 64.3, Br-H in Br 87.2
Formed: C-Br in CC(O)(Br)C#N 54.9, C-H in C=CC 87.4
ΔH = 151.5 - 142.3 = 9.2 kcal/mol